# Bonds broken and formed, calculated (gas phase, 298.15 K, bond dissociation enthalpies in kcal/mol, machine-learned potential, ±0.6 kcal/mol)

COC(=O)CNC(=O)c1cccc(C(F)(F)F)c1 + N → NC(=O)CNC(=O)c1cccc(C(F)(F)F)c1 + CO: ΔH 3.4 kcal/mol
  broken: C-O in COC(=O)CNC(=O)c1cccc(C(F)(F)F)c1 102.7, N-H in N 107.2
  formed: C-N in NC(=O)CNC(=O)c1cccc(C(F)(F)F)c1 101.8, O-H in CO 104.7

COC(=O)CNC(=O)c1cccc(N)c1 + C → CC(=O)CNC(=O)c1cccc(N)c1 + CO: ΔH 14.6 kcal/mol
  broken: C-O in COC(=O)CNC(=O)c1cccc(N)c1 101.8, C-H in C 104.7
  formed: C-C in CC(=O)CNC(=O)c1cccc(N)c1 87.2, O-H in CO 104.7